Electron affinities of radicals (computed, isolated molecules, 298.15 K, from a machine-learned potential, ±0.6 kcal/mol)

radical,anion,electron affinity (kcal/mol)
O=C1OCC(c2ccco2)[C]1c1ccncc1,O=C1OCC(c2ccco2)[C-]1c1ccncc1,62.5